## Deprotonation enthalpies of COCN(C)C(=O)CS(C)=O, computed (isolated molecules, 298.15 K, ±0.5 kcal/mol)

ion formed	atom	deprotonation enthalpy (kcal/mol)
COCN(C)C(=O)[CH-]S(C)=O	C	354.6
[CH2-]S(=O)CC(=O)N(C)COC	C	369.2